Computed isomers of C5H10N2O3 (gas phase, 298.15 K, from a machine-learned potential, ±1.9 kJ/mol)

isomer: ΔH relative to the lowest isomer listed (kJ/mol)
O=[N+]([O-])[C@H]1CC[C@H](O)NC1: 329
CNC(=O)[C@H](N)OC(C)=O: 6
N[C@H](C=O)C(=O)NCCO: 84
CC(=O)[C@](N)(O)CC(N)=O: 3
NC[C@H](CCC(=O)O)N=O: 253
NCC/C(CC(=O)O)=N/O: 180
CC(=O)[C@H](N)C(=O)NCO: 44
CN[C@H](NC(C)=O)C(=O)O: 0